Geometry of O/C=C/CC1CC1, C6H10O, calculated (gas phase, Å, at the energy minimum)

Rotational constants (GHz): 9.678, 1.043, 0.997

17
C6H10O
O 1.7603 -1.9482 -2.6614
C 1.3498 -1.6899 -1.3868
C 0.9678 -0.5095 -0.9036
C 0.5117 -0.3144 0.5100
C -0.9101 0.1842 0.5909
C -1.1735 1.6549 0.4384
C -1.3483 0.9889 1.7782
H 1.7349 -1.1294 -3.1626
H 1.3699 -2.5856 -0.7818
H 0.9549 0.3571 -1.5584
H 1.1575 0.4106 1.0150
H 0.6105 -1.2550 1.0567
H -1.6485 -0.4780 0.1586
H -2.0599 1.9684 -0.0909
H -0.3153 2.2996 0.3122
H -0.6086 1.1938 2.5383
H -2.3531 0.8526 2.1471